**Bond dissociation enthalpies (computed, gas phase, 298.15 K, machine-learned potential, ±0.02 eV)**

**O=C(O)CC=CCF**

bond: radicals formed | bond dissociation enthalpy (eV)
- C-C: O=[C]O + [CH2]C=CCF | 3.371
- C-H: O=C(O)[CH]C=CCF + hydrogen atom, [H] | 3.563
- C-H: O=C(O)CC=C[CH]F + hydrogen atom, [H] | 3.682
- C-C: [CH2]C(=O)O + [CH]=CCF | 4.222
- C-F: [CH2]C=CCC(=O)O + fluorine atom, [F] | 4.224
- C-C: [CH]=CCC(=O)O + [CH2]F | 4.445
- C-O: O=[C]CC=CCF + hydroxyl radical, [OH] | 4.741
- O-H: [O]C(=O)CC=CCF + hydrogen atom, [H] | 4.775
- C-H: O=C(O)C[C]=CCF + hydrogen atom, [H] | 4.789
- C-H: O=C(O)CC=[C]CF + hydrogen atom, [H] | 4.792

**OCC1CC(C2CC2)CCC1F**

- C-C: [CH2]O + FC1[CH]CC(C2CC2)CC1 | 3.790
- C-H: O[CH]C1CC(C2CC2)CCC1F + hydrogen atom, [H] | 4.078
- C-O: hydroxyl radical, [OH] + [CH2]C1CC(C2CC2)CCC1F | 4.120
- C-H: OCC1C[C](C2CC2)CCC1F + hydrogen atom, [H] | 4.184
- C-H: OCC1CC(C2CC2)CC[C]1F + hydrogen atom, [H] | 4.289
- C-C: OCC1C[CH]CCC1F + [CH]1CC1 | 4.293
- C-H: OC[C]1CC(C2CC2)CCC1F + hydrogen atom, [H] | 4.306
- C-H: OCC1[CH]C(C2CC2)CCC1F + hydrogen atom, [H] | 4.317
- C-H: OCC1CC(C2CC2)[CH]CC1F + hydrogen atom, [H] | 4.339
- C-H: OCC1CC(C2CC2)C[CH]C1F + hydrogen atom, [H] | 4.368
- O-H: [O]CC1CC(C2CC2)CCC1F + hydrogen atom, [H] | 4.567
- C-H: OCC1CC([C]2CC2)CCC1F + hydrogen atom, [H] | 4.626
- C-H: OCC1CC(C2[CH]C2)CCC1F + hydrogen atom, [H] | 4.722
- C-F: OCC1[CH]CCC(C2CC2)C1 + fluorine atom, [F] | 5.026

**CC(=O)c1nc2ccc(Br)cc2[nH]1**

- C-Br: CC(=O)c1nc2cc[c]cc2[nH]1 + bromine atom, [Br] | 3.557
- C-C: methyl radical, [CH3] + O=[C]c1nc2ccc(Br)cc2[nH]1 | 3.962
- C-H: [CH2]C(=O)c1nc2ccc(Br)cc2[nH]1 + hydrogen atom, [H] | 4.139
- C-C: acetyl radical, C[C]=O + Brc1ccc2n[c][nH]c2c1 | 4.558
- N-H: CC(=O)C1=Nc2ccc(Br)cc2[N]1 + hydrogen atom, [H] | 4.652
- C-H: CC(=O)c1nc2c[c]c(Br)cc2[nH]1 + hydrogen atom, [H] | 4.962
- C-H: CC(=O)c1nc2[c]cc(Br)cc2[nH]1 + hydrogen atom, [H] | 4.982
- C-H: CC(=O)c1nc2ccc(Br)[c]c2[nH]1 + hydrogen atom, [H] | 4.991

**aminomethylbenzene, NCc1ccccc1**

- C-N: amino radical, [NH2] + benzyl radical, [CH2]c1ccccc1 | 3.167
- C-H: N[CH]c1ccccc1 + hydrogen atom, [H] | 3.478
- C-C: [CH2]N + phenyl radical, [c]1ccccc1 | 4.118
- N-H: [NH]Cc1ccccc1 + hydrogen atom, [H] | 4.337
- C-H: NCc1[c]cccc1 + hydrogen atom, [H] | 4.873
- C-H: NCc1c[c]ccc1 + hydrogen atom, [H] | 4.876
- C-H: NCc1cc[c]cc1 + hydrogen atom, [H] | 4.890

**CCOc1cc(Sc2cnnc(C=O)c2CC)[nH]c1O**

- C-O: ethyl radical, [CH2]C + CCc1c(Sc2cc([O])c(O)[nH]2)cnnc1C=O | 2.337
- O-H: CCOc1cc(Sc2cnnc(C=O)c2CC)[nH]c1[O] + hydrogen atom, [H] | 2.850
- C-S: CCOc1cc([S])[nH]c1O + CCc1[c]cnnc1C=O | 2.909
- N-H: CCOC1=C(O)[N]C(Sc2cnnc(C=O)c2CC)=C1 + hydrogen atom, [H] | 3.259
- C-C: [CH2]c1c(Sc2cc(OCC)c(O)[nH]2)cnnc1C=O + methyl radical, [CH3] | 3.371
- C-C: methyl radical, [CH3] + [CH2]Oc1cc(Sc2cnnc(C=O)c2CC)[nH]c1O | 3.855
- C-H: C[CH]c1c(Sc2cc(OCC)c(O)[nH]2)cnnc1C=O + hydrogen atom, [H] | 3.916
- C-S: CCOc1c[c][nH]c1O + CCc1c([S])cnnc1C=O | 4.031
- C-C: CCOc1cc(Sc2cnn[c]c2CC)[nH]c1O + formyl radical, [CH]=O | 4.037
- C-H: CCOc1cc(Sc2cnnc([C]=O)c2CC)[nH]c1O + hydrogen atom, [H] | 4.039
- C-H: C[CH]Oc1cc(Sc2cnnc(C=O)c2CC)[nH]c1O + hydrogen atom, [H] | 4.163
- C-H: [CH2]Cc1c(Sc2cc(OCC)c(O)[nH]2)cnnc1C=O + hydrogen atom, [H] | 4.427
- C-H: [CH2]COc1cc(Sc2cnnc(C=O)c2CC)[nH]c1O + hydrogen atom, [H] | 4.464
- C-C: CCOc1cc(Sc2[c]c(C=O)nnc2)[nH]c1O + ethyl radical, [CH2]C | 4.506
- C-O: CC[O] + CCc1c(Sc2c[c]c(O)[nH]2)cnnc1C=O | 4.530
- C-H: CCOc1cc(Sc2[c]nnc(C=O)c2CC)[nH]c1O + hydrogen atom, [H] | 4.758
- C-O: CCOc1[c][nH]c(Sc2cnnc(C=O)c2CC)c1 + hydroxyl radical, [OH] | 4.990
- C-H: CCOc1[c]c(Sc2cnnc(C=O)c2CC)[nH]c1O + hydrogen atom, [H] | 5.212